## Geometry, computed (isolated molecules, Å, at the energy minimum)

### OB(O)C/C(O)=C/[C@H]1CO1, C5H9BO4

Rotational constants (GHz): 3.162, 0.646, 0.608

19
OB(O)C/C(O)=C/[C@H]1CO1 C5H9BO4
O -0.92 1.11 -0.03
H 3.72 2.16 0.66
H 1.82 0.07 -1.56
B 1.99 1.57 0.06
C -1.93 -1.86 1.20
O -2.61 -0.90 0.38
O 3.34 1.65 -0.06
C -0.38 -1.11 -0.72
H -2.06 -2.51 -0.87
H 0.33 -1.75 -1.22
H 0.94 1.56 -1.84
C 1.19 0.81 -1.08
H -2.57 -2.66 1.56
H 0.42 2.05 1.07
H -1.72 0.63 0.24
C -1.62 -1.76 -0.23
O 1.38 2.16 1.12
H -1.24 -1.43 1.92
C -0.08 0.19 -0.61

### OB(O)C/C(O)=C\[C@H]1CO1, C5H9BO4

Rotational constants (GHz): 1.923, 1.008, 0.733

19
OB(O)C/C(O)=C\[C@H]1CO1 C5H9BO4
H 2.79 -1.85 -1.69
H -2.26 -0.28 1.09
H 1.33 0.22 1.18
C 0.72 -1.22 -1.25
H -0.22 0.36 -2.48
O -1.95 1.33 -0.91
O 0.92 0.83 1.82
H -0.60 2.20 3.07
B -0.43 0.78 1.78
C -0.24 -0.12 -1.51
H 2.50 -0.03 -1.73
O 1.61 -1.08 -0.11
C 2.16 -1.02 -1.43
C -1.21 -0.21 0.81
H -2.44 1.59 -0.12
H -0.77 -1.20 0.87
C -1.11 0.30 -0.59
O -1.16 1.62 2.56
H 0.36 -2.24 -1.34

### NC(=O)[C@H](OC(F)(F)F)C(=O)c1cccnn1, C8H6F3N3O3

Rotational constants (GHz): 0.781, 0.315, 0.277

23
NC(=O)[C@H](OC(F)(F)F)C(=O)c1cccnn1 C8H6F3N3O3
H 2.03 3.61 -0.16
C -2.10 1.84 1.52
H 1.49 -2.58 0.95
F -2.76 2.35 0.48
O 1.81 1.23 -0.92
C 0.93 -3.42 -0.97
F -2.50 0.57 1.65
F -2.44 2.51 2.61
C -0.22 1.17 0.31
H -0.92 1.08 -0.52
O 0.51 -0.42 1.95
N 1.18 3.15 0.11
C 0.19 -0.22 0.80
N -0.48 -1.09 -1.33
O -0.77 1.94 1.37
C 1.04 1.85 -0.23
H 1.47 -4.36 -0.89
C 0.23 -1.31 -0.22
C 0.18 -3.14 -2.11
N -0.51 -2.02 -2.28
H 0.12 -3.84 -2.93
C 0.95 -2.47 0.02
H 0.58 3.57 0.80